Reaction energies, computed (gas phase, 298.15 K, from a machine-learned potential, ±0.04 eV):

reaction: type | heat of reaction (eV)
OCC(F)c1ncsn1 + ClCl -> OCC(F)c1nsc(Cl)n1 + Cl: chlorination of the aromatic ring | -1.137
OCC(NO)c1ccc2nncnc2c1 + ClCl -> OCC(NO)c1cc(Cl)c2nncnc2c1 + Cl: chlorination of the aromatic ring | -1.127
OCC(O)c1ccc(C(F)(F)F)nc1 + ClCl -> OCC(O)(Cl)c1ccc(C(F)(F)F)nc1 + Cl: chlorination of a saturated carbon | -1.485
OCC1(B(O)O)CCC(COC2Cc3ccccc3N2)C1 -> O=CC1(B(O)O)CCC(COC2Cc3ccccc3N2)C1 + [H][H]: loss of hydrogen from the alcohol | 1.033
OCC1(F)CSCC1NNC=NO + OO -> O=S1CC(NNC=NO)C(F)(CO)C1 + O: oxidation of the sulfur atom with hydrogen peroxide | -2.221
OCC12CCCSC1CCCS2 + ClCl -> OCC12CC(Cl)CSC1CCCS2 + Cl: chlorination of a saturated carbon | -1.355